Reaction thermochemistry, computed (gas phase, 298.15 K, from a machine-learned potential, ±0.7 kcal/mol)

reaction	reaction enthalpy (kcal/mol)	ΔG (kcal/mol)	log10 K
CC(C)C1CC(F)C(=O)O1 + chlorine, ClCl = CC(C)(Cl)C1CC(F)C(=O)O1 + hydrogen chloride, Cl	-31.7	-30.5	22.4
CC(C)C1CC(F)C(=O)O1 + chlorine, ClCl = CC(CCl)C1CC(F)C(=O)O1 + hydrogen chloride, Cl	-28.3	-27.6	20.2
CC(=O)Oc1cccc(S(=O)(=O)NCN(C)C)c1 + chlorine, ClCl = CC(=O)Oc1ccc(Cl)c(S(=O)(=O)NCN(C)C)c1 + hydrogen chloride, Cl	-26.2	-25.2	18.5
CC(=O)Oc1cccc(S(=O)(=O)NCN(C)C)c1 + nitric acid, O[N+](=O)[O-] = CC(=O)Oc1cc([N+](=O)[O-])cc(S(=O)(=O)NCN(C)C)c1 + water, O	-29.3	-27.6	20.2
NC(=O)c1csc(N)n1 + water, O = ammonia, N + Nc1nc(C(=O)O)cs1	4.0	4.5	-3.3
NC(=O)c1csc(N)n1 + methane, C = Cc1csc(N)n1 + formamide, NC=O	10.2	7.7	-5.7
CC(C)c1cccc(S(=O)(=O)NCC=O)c1 + methane, C = formaldehyde, C=O + CCNS(=O)(=O)c1cccc(C(C)C)c1	9.7	7.9	-5.8
CC(C)c1cccc(S(=O)(=O)NCC=O)c1 + methanol, CO = COC(O)CNS(=O)(=O)c1cccc(C(C)C)c1	-14.4	-1.4	1.0
CN=C(CC1CO1)OC(F)(F)F + methane, C = ethyloxirane, CCC1CO1 + CN=COC(F)(F)F	5.9	2.8	-2.1
CN=C(CC1CO1)OC(F)(F)F + hydrogen, [H][H] = CNC(CC1CO1)OC(F)(F)F	-24.2	-15.0	11.0
CN(C)c1cc(C(F)(F)F)ncn1 + chlorine, ClCl = CN(CCl)c1cc(C(F)(F)F)ncn1 + hydrogen chloride, Cl	-30.9	-29.3	21.4
CN(C)c1cc(C(F)(F)F)ncn1 + methane, C = Cc1cc(N(C)C)ncn1 + fluoroform, FC(F)F	1.6	-0.4	0.3